Heats of reaction (calculated, isolated molecules, 298.15 K, machine-learned potential, ±0.8 kcal/mol):

reaction: ΔH (kcal/mol)
CCOc1snnc1OC(F)(F)F + chlorine (ClCl) → CC(Cl)Oc1snnc1OC(F)(F)F + hydrogen chloride (Cl): -30.6
CCOc1snnc1OC(F)(F)F + methane (C) → ethane (CC) + COc1snnc1OC(F)(F)F: 6.6